Geometry (computed, gas phase, Å, at the energy minimum)

39
C13H24OS
H 2.8368 -0.8221 -2.3887
H -3.5648 -0.8222 0.5159
H 0.3576 -0.8710 -3.2020
H -0.9438 1.0461 2.4382
H 0.8498 -1.9870 2.0720
H 0.1994 1.0385 -2.0791
H 2.1888 -2.2677 -3.1419
H 1.5732 0.5910 -1.0891
C 0.2007 2.6702 0.3098
H 0.5593 2.5228 1.3337
C -2.0118 -0.7613 2.0193
S 2.6038 -1.6436 0.5372
H -1.4963 -1.4454 -0.6129
H 0.2860 -2.2331 0.4352
H 3.5167 -2.8808 -1.2098
H -2.6947 -0.6397 2.8614
C 0.5767 0.2732 -1.3982
C 0.2852 -0.1411 1.1321
H 1.0632 2.5956 -0.3581
C -2.6564 -0.2581 0.7333
H -0.7752 4.2002 -0.8402
H 0.0332 -1.8187 -1.7900
H 1.1329 0.5161 1.3391
H 0.2611 4.8124 0.4583
C 2.5129 -2.4811 -1.0630
H 1.8412 -3.3355 -0.9584
H -0.2423 -0.3710 3.2071
C -0.3637 0.3403 -0.1795
O -0.7838 1.7094 -0.0202
C -1.6852 -0.3860 -0.4351
H -1.8090 -1.8337 1.9317
C -0.7125 -0.0105 2.2892
H -2.1200 0.0211 -1.3503
C 2.1131 -1.6296 -2.2570
H -2.9405 0.7874 0.8537
H -1.3119 4.0978 0.8384
C 0.8652 -1.5617 1.0680
C 0.7003 -1.0515 -2.1831
C -0.4453 4.0303 0.1829

Structure: CCO[C@@]12CCCCSC[C@@H]1CCCC2

39
C13H24OS
H 1.2352 1.1266 -1.5136
H 2.8419 0.7948 0.8506
H 0.4446 -2.0161 -0.3962
H -1.1572 2.2548 -1.1154
C -0.0774 0.5941 2.2640
C -2.6831 1.4143 0.1549
H -2.3211 -1.3580 0.0429
C -1.2336 1.7786 -0.1332
C 3.2792 -0.3475 -0.8947
H -0.9088 -0.9281 3.5268
H 0.2391 0.1447 4.3399
H 3.6371 -1.9743 -2.2579
H 1.2313 2.0529 -0.0383
H 2.7337 -2.4369 -0.8256
H -3.2211 0.8616 -1.8480
H 1.8821 -0.6490 0.7134
H -4.2108 0.0940 -0.6168
C 2.8608 -1.6451 -1.5663
H -2.7564 0.9892 1.1586
S 1.3639 -1.5864 -2.5776
C -0.8237 -0.4351 -1.1957
C 0.0263 -1.6993 -1.3505
H -0.6152 -2.5076 -1.7018
O -0.3864 -0.1489 1.1004
H -0.8584 1.3338 2.4654
H -2.6161 -1.5084 -1.6845
H -0.8047 0.0975 -2.1524
H -0.8659 2.5095 0.5897
C -2.2774 -0.8204 -0.9068
H 0.8656 1.1349 2.1380
C 1.1354 1.0385 -0.4310
C -0.3046 0.5579 -0.1407
C 0.0260 -0.3826 3.4109
H 0.8226 -1.1012 3.2268
H 3.4690 0.4124 -1.6561
C 2.2861 0.1851 0.1367
C -3.1906 0.3969 -0.8574
H 4.2345 -0.5400 -0.3980
H -3.3020 2.3128 0.1395

Structure: CCO[C@@]12CCCCSC[C@H]1CCCC2

45
C18H22ClN3O
H -4.6815 1.9253 -1.2735
H 2.5091 -0.2037 0.6730
C 4.0155 0.8169 4.6672
H 1.3401 -1.8411 -0.7250
H -2.0280 -1.4296 -2.0812
H -0.2966 -0.9846 -3.8463
H 0.7861 3.5120 0.4891
N 4.3038 1.9532 4.0474
C -1.2809 -1.9274 -1.4557
C 0.7864 -1.0036 -0.3261
H 3.7114 3.2671 2.5812
C -0.5695 -0.8713 -0.6293
C 2.1345 0.4247 3.4701
C -2.8365 1.4721 -1.5946
C -0.5807 1.1675 0.6842
C 2.3360 1.5995 2.7285
N 1.4205 2.0087 1.7658
H -2.2715 1.0917 -2.4461
H 0.3438 -3.3349 -1.9480
C -1.9986 -2.9237 -0.5403
H -1.1200 2.0025 1.1113
C -0.9240 -3.1139 -3.7273
H -2.6882 -2.4259 0.1411
C 1.6428 3.2900 1.1182
H -2.3902 2.4225 -1.2866
O -4.1648 1.6287 -2.0283
H 2.5423 3.2897 0.4920
H 1.0708 -2.1706 -4.0356
C 1.4567 -0.0755 0.4582
H -1.2671 -3.4594 0.0658
H 4.6933 0.4963 5.4457
H 1.2733 -0.2021 3.2745
H -2.5548 -3.6513 -1.1308
H -3.2055 -0.4472 -0.7251
C 3.4662 2.3394 3.0796
C 0.0720 -1.9855 -3.6717
C -0.3681 -2.6613 -2.4081
H -1.9525 -2.8636 -3.9454
C -2.7003 0.4733 -0.4549
N 2.9622 0.0287 4.4263
C 0.7709 1.0205 0.9737
H 1.7347 4.0747 1.8671
Cl -3.6454 1.0945 0.9488
H -0.5933 -4.0611 -4.1241
C -1.2542 0.2378 -0.1046

Structure: C[C@@H](c1ccc(N(C)c2cncnc2)cc1[C@@H](Cl)CO)C1CC1

20
C7H10O3
H 0.9095 -1.0343 -0.6551
C -0.6217 -1.4768 3.1355
H -0.5255 -0.0578 -3.1670
H -0.7852 -0.8896 4.0290
H -0.2210 -1.5161 1.0912
H -0.4611 1.1053 2.7433
H -0.6593 -2.5515 3.2281
C 0.2792 -0.5988 -2.6635
C -0.1179 1.3212 0.7315
C -0.3239 0.5487 1.8224
H 0.0637 3.0343 0.0180
C -0.3810 -0.8888 1.9533
O 1.5438 -0.1325 -3.0837
O 0.2780 1.8440 -1.4799
C 0.1000 -0.5012 -1.1574
C 0.0986 0.9276 -0.6851
H 0.2206 -1.6435 -2.9610
H 1.5394 0.8179 -2.9425
O -0.0984 2.6652 0.9001
H -0.8378 -0.9734 -0.8570

Structure: C=C/C=C(/O)C(=O)CCO